Bonds broken and formed, computed (gas phase, 298.15 K, bond dissociation enthalpies in kJ/mol, ±2 kJ/mol)

N#CC1CC(C(N)=O)OC1=O + Cl → NC(=O)Cl + N#CC1CCOC1=O; broken C-C in N#CC1CC(C(N)=O)OC1=O 361.7, Cl-H in Cl 431.1; formed C-Cl in NC(=O)Cl 353.2, C-H in N#CC1CCOC1=O 408.8; ΔH 792.8 - 762.0 = 30.8 kJ/mol